# Computed conformers (gas phase, atoms numbered as in the SMILES, hydrogens last, ±0.4 kJ/mol)

## CBCB(O)O

conformer: shape | ΔE (kJ/mol)
1: C1-B2-C3-B4 91°; B2-C3-B4-O5 -89°; C3-B4-O5-H13 179°; C3-B4-O6-H14 1° | 0.00
2: C1-B2-C3-B4 -89°; B2-C3-B4-O5 85°; C3-B4-O5-H13 -179°; C3-B4-O6-H14 -1° | 0.21
3: C1-B2-C3-B4 89°; B2-C3-B4-O5 99°; C3-B4-O5-H13 -178°; C3-B4-O6-H14 179° | 12.69

## COc1ccc(CC(=O)O/N=C/[S@@](C)=O)cc1

1: C1-O2-C3-C4 179°; C5-C6-C7-C8 135°; C6-C7-C8-O9 112°; C7-C8-O10-N11 -6°; C8-O10-N11-C12 164° | 0.00
2: C1-O2-C3-C4 0°; C5-C6-C7-C8 -43°; C6-C7-C8-O9 113°; C7-C8-O10-N11 -6°; C8-O10-N11-C12 163° | 0.05
3: C1-O2-C3-C4 179°; C5-C6-C7-C8 102°; C6-C7-C8-O9 96°; C7-C8-O10-N11 175°; C8-O10-N11-C12 -180° | 1.97
4: C1-O2-C3-C4 1°; C5-C6-C7-C8 -111°; C6-C7-C8-O9 -91°; C7-C8-O10-N11 -174°; C8-O10-N11-C12 -180° | 2.01
5: C1-O2-C3-C4 180°; C5-C6-C7-C8 155°; C6-C7-C8-O9 113°; C7-C8-O10-N11 -2°; C8-O10-N11-C12 169° | 3.10

## COc1ccc(CC(=O)O/N=C\[S@@](C)=O)cc1

1: C1-O2-C3-C4 0°; C5-C6-C7-C8 102°; C6-C7-C8-O9 130°; C7-C8-O10-N11 -179°; C8-O10-N11-C12 -167° | 0.00
2: C1-O2-C3-C4 1°; C5-C6-C7-C8 97°; C6-C7-C8-O9 136°; C7-C8-O10-N11 -178°; C8-O10-N11-C12 -168° | 0.06
3: C1-O2-C3-C4 180°; C5-C6-C7-C8 121°; C6-C7-C8-O9 103°; C7-C8-O10-N11 -7°; C8-O10-N11-C12 173° | 7.72
4: C1-O2-C3-C4 -179°; C5-C6-C7-C8 126°; C6-C7-C8-O9 107°; C7-C8-O10-N11 -9°; C8-O10-N11-C12 168° | 7.74

## CC(C)C/C=C\CN(C)C

1: C1-C2-C4-C5 -172°; C2-C4-C5-C6 -124°; C5-C6-C7-N8 134°; C6-C7-N8-C9 -67° | 0.00
2: C1-C2-C4-C5 177°; C2-C4-C5-C6 -86°; C5-C6-C7-N8 -129°; C6-C7-N8-C9 68° | 2.27
3: C1-C2-C4-C5 -177°; C2-C4-C5-C6 97°; C5-C6-C7-N8 120°; C6-C7-N8-C9 169° | 2.36
4: C1-C2-C4-C5 -177°; C2-C4-C5-C6 98°; C5-C6-C7-N8 -129°; C6-C7-N8-C9 -170° | 2.40
5: C1-C2-C4-C5 -61°; C2-C4-C5-C6 125°; C5-C6-C7-N8 -69°; C6-C7-N8-C9 176° | 3.02

## COc1cccc2c(C(=O)c3cccc(NC(C)=O)c3)noc12

1: C1-O2-C3-C4 -1°; C7-C8-C9-O10 14°; C8-C9-C11-C12 -166°; C14-C15-N16-C17 0°; C15-N16-C17-C18 176° | 0.00
2: C1-O2-C3-C4 0°; C7-C8-C9-O10 15°; C8-C9-C11-C12 18°; C14-C15-N16-C17 4°; C15-N16-C17-C18 176° | 0.80
3: C1-O2-C3-C4 173°; C7-C8-C9-O10 17°; C8-C9-C11-C12 19°; C14-C15-N16-C17 1°; C15-N16-C17-C18 177° | 6.15
4: C1-O2-C3-C4 167°; C7-C8-C9-O10 16°; C8-C9-C11-C12 21°; C14-C15-N16-C17 -3°; C15-N16-C17-C18 -178° | 6.45

## NC(=O)[C@@H]1NC(=O)[C@@H]1C1CC1

1: H12-N1-C2-O3 -9°; N1-C2-C4-N5 0°; C6-C8-C9-C10 47° | 0.00
2: H12-N1-C2-O3 -2°; N1-C2-C4-N5 10°; C6-C8-C9-C10 171° | 4.39
3: H12-N1-C2-O3 170°; N1-C2-C4-N5 -177°; C6-C8-C9-C10 43° | 7.07
4: H12-N1-C2-O3 11°; N1-C2-C4-N5 173°; C6-C8-C9-C10 94° | 8.64